# Calculated bond dissociation enthalpies (gas phase, 298.15 K, machine-learned potential, ±0.5 kcal/mol)

## C[Si](C)(C)CPC=O

bond: radicals formed | bond dissociation enthalpy (kcal/mol)
C-P: C[Si](C)(C)C[PH] + [CH]=O | 62.9
C-P: [CH2][Si](C)(C)C + O=C[PH] | 74.5
P-H: C[Si](C)(C)C[P]C=O + [H] | 77.7
C-H: C[Si](C)(C)CP[C]=O + [H] | 83.1
C-Si: C[Si](C)C + [CH2]PC=O | 90.3
C-Si: [CH3] + C[Si](C)CPC=O | 92.5
C-H: C[Si](C)(C)[CH]PC=O + [H] | 94.6
C-H: [CH2][Si](C)(C)CPC=O + [H] | 101.4

## C=Cc1cc2ccc(OC)cc2o1

C-O: C=Cc1cc2ccc([O])cc2o1 + [CH3] | 60.2
C-H: [CH2]Oc1ccc2cc(C=C)oc2c1 + [H] | 97.6
C-O: C=Cc1cc2cc[c]cc2o1 + C[O] | 101.8
C-H: C=[C]c1cc2ccc(OC)cc2o1 + [H] | 103.7
C-H: [CH]=Cc1cc2ccc(OC)cc2o1 + [H] | 112.9
C-H: C=Cc1cc2[c]cc(OC)cc2o1 + [H] | 113.4
C-H: C=Cc1cc2c[c]c(OC)cc2o1 + [H] | 113.5
C-H: C=Cc1cc2ccc(OC)[c]c2o1 + [H] | 115.2
C-H: C=Cc1[c]c2ccc(OC)cc2o1 + [H] | 120.1
C-C: [CH]=C + COc1ccc2c[c]oc2c1 | 126.8

## CC(=O)Nc1coc(C)n1

C-N: C[C]=O + Cc1nc([NH])co1 | 82.2
C-H: [CH2]c1nc(NC(C)=O)co1 + [H] | 89.5
C-C: [CH3] + Cc1nc(N[C]=O)co1 | 89.9
N-H: CC(=O)[N]c1coc(C)n1 + [H] | 96.5
C-H: [CH2]C(=O)Nc1coc(C)n1 + [H] | 97.8
C-C: CC(=O)Nc1co[c]n1 + [CH3] | 114.1
C-N: CC([NH])=O + Cc1n[c]co1 | 119.0
C-H: CC(=O)Nc1[c]oc(C)n1 + [H] | 123.5